## Conformers of C[C@@H]([C@@H]1C[C@@H](NC(=O)[C@@H]2CCCSC2)OC[C@@H]1CO)N(C)C (computed, gas phase, atoms numbered as in the SMILES, hydrogens last, ±0.004 eV)

| conformer | shape | energy above the lowest (eV) |
| --- | --- | --- |
| 1 | C1-C2-C3-C4 -47°; C4-C5-N6-C7 -14°; C5-N6-C7-O8 3°; N6-C7-C9-C10 -127°; C16-C17-C18-O19 -63°; C2 on C3 equatorial; N6 on C5 axial; C18 on C17 axial; C7 on C9 equatorial; hydrogen bond O19-H···O15 2.08 Å | 0.000 |
| 2 | C1-C2-C3-C4 25°; C4-C5-N6-C7 -59°; C5-N6-C7-O8 5°; N6-C7-C9-C10 16°; C16-C17-C18-O19 64°; C2 on C3 equatorial; N6 on C5 axial; C18 on C17 axial; C7 on C9 equatorial | 0.001 |
| 3 | C1-C2-C3-C4 -49°; C4-C5-N6-C7 -77°; C5-N6-C7-O8 9°; N6-C7-C9-C10 133°; C16-C17-C18-O19 162° | 0.131 |
| 4 | C1-C2-C3-C4 -47°; C4-C5-N6-C7 -80°; C5-N6-C7-O8 3°; N6-C7-C9-C10 -104°; C16-C17-C18-O19 176° | 0.148 |
| 5 | C1-C2-C3-C4 -172°; C4-C5-N6-C7 -81°; C5-N6-C7-O8 14°; N6-C7-C9-C10 -172°; C16-C17-C18-O19 -69°; hydrogen bond O19-H···N20 1.86 Å | 0.181 |